Computed bond lengths and angles (gas phase, atoms numbered as in the SMILES, hydrogens last)

C#CC/C=C/C=C\C=C\C=O

bond: length (Å)
C1#C2: 1.205
C2-C3: 1.460
C3-C4: 1.502
C4=C5: 1.339
C5-C6: 1.448
C6=C7: 1.352
C7-C8: 1.444
C8=C9: 1.347
C9-C10: 1.461
C10=O11: 1.213

angle: value (degrees)
C1-C2-C3: 179.4
C2-C3-C4: 114.4
C3-C4-C5: 125.3
C4-C5-C6: 122.2
C5-C6-C7: 126.2
C6-C7-C8: 125.4
C7-C8-C9: 123.8
C8-C9-C10: 120.4
C9-C10-O11: 124.3

C#CC/C=C/C=C/C=C\CC

bond: length (Å)
C1#C2: 1.205
C2-C3: 1.460
C3-C4: 1.504
C4=C5: 1.339
C5-C6: 1.447
C6=C7: 1.348
C7-C8: 1.448
C8=C9: 1.344
C9-C10: 1.496
C10-C11: 1.528

angle: value (degrees)
C1-C2-C3: 179.6
C2-C3-C4: 114.5
C3-C4-C5: 125.4
C4-C5-C6: 123.5
C5-C6-C7: 123.4
C6-C7-C8: 123.2
C7-C8-C9: 126.2
C8-C9-C10: 126.9
C9-C10-C11: 111.8

C#CC/C=C/C=C/C=C/CC#N

bond: length (Å)
C1#C2: 1.205
C2-C3: 1.460
C3-C4: 1.503
C4=C5: 1.339
C5-C6: 1.447
C6=C7: 1.346
C7-C8: 1.447
C8=C9: 1.339
C9-C10: 1.503
C10-C11: 1.462
C11#N12: 1.156

angle: value (degrees)
C1-C2-C3: 179.7
C2-C3-C4: 114.5
C3-C4-C5: 125.4
C4-C5-C6: 123.3
C5-C6-C7: 123.4
C6-C7-C8: 123.4
C7-C8-C9: 123.3
C8-C9-C10: 125.3
C9-C10-C11: 113.3
C10-C11-N12: 178.9

C#CC/C=C/C=C/C=C\CC#N

bond: length (Å)
C1#C2: 1.205
C2-C3: 1.460
C3-C4: 1.503
C4=C5: 1.339
C5-C6: 1.447
C6=C7: 1.347
C7-C8: 1.448
C8=C9: 1.342
C9-C10: 1.504
C10-C11: 1.466
C11#N12: 1.156

angle: value (degrees)
C1-C2-C3: 179.5
C2-C3-C4: 114.4
C3-C4-C5: 125.4
C4-C5-C6: 123.2
C5-C6-C7: 123.5
C6-C7-C8: 122.7
C7-C8-C9: 127.0
C8-C9-C10: 125.5
C9-C10-C11: 111.5
C10-C11-N12: 179.1